Enthalpies of isomers, computed (isolated molecules, 298.15 K, ±0.008 eV)

**C7H9ClO**

isomer	enthalpy above the lowest of these (eV)
C=C/C=C(/CC)C(=O)Cl	0.111
C=C/C=C(\CC)C(=O)Cl	0.000

**C6H13PSi**

isomer	enthalpy above the lowest of these (eV)
C=C(/C=C\[SiH3])P(C)C	0.105
C=C(/C=C/[SiH3])P(C)C	0.000